Computed isomers (gas phase, 298.15 K, machine-learned potential, ±1.7 kJ/mol)

C9H12O3

isomer: enthalpy above the lowest of these (kJ/mol)
- OC(O)[C@H](O)Cc1ccccc1: 0
- C[C@H](O)[C@@H](O)Oc1ccccc1: 28
- OC[C@H](O)[C@@H](O)c1ccccc1: 38
- OC[C@H](O)COc1ccccc1: 72
- CCCC(=O)[C@H](O)c1ccco1: 90
- C=CC[C@H](O)[C@@H](O)c1ccco1: 154
- C#CC[C@H](O)C(=O)CCC(C)=O: 184
- O=CC(=O)/C=C/[C@H](O)C1CCC1: 213

C13H23NO5

- COC(=O)[C@H](C)[C@@H]1C[C@](OC)(C(C)=O)CN1[C@H](C)O: 0
- COC(=O)[C@H](C)[C@H]1C[C@@](OC)(C(C)=O)CN1[C@H](C)O: 4
- COC(=O)[C@H](C)[C@H]1C[C@](OC)(C(C)=O)CN1[C@H](C)O: 11